Distorted molecules: computed positions (Å), displacements from the relaxed shape (Å), forces (kJ/mol/Å, ±0.9) and work on the way back, half of force times distance (kJ/mol); atoms in the order of the SMILES, hydrogens last

## C=C[C@@H](CC#N)O/C=C/Cc1ccccc1

31
positions, displacements, forces, work
C -1.097 -1.235 -2.154 0.052 0.018 -0.019 -262.3 54.6 -24.2 6.1
C -0.077 -1.791 -1.559 0.002 0.007 0.005 129.7 -7.7 -5.0 -0.1
C -0.224 -2.669 -0.363 -0.078 0.018 -0.004 408.3 -66.0 -26.2 16.5
C -0.032 -4.118 -0.735 -0.003 0.047 0.010 78.9 -224.0 -22.2 5.5
C -1.195 -4.588 -1.509 -0.007 0.016 0.008 -524.2 -248.4 -346.4 1.5
N -2.180 -4.998 -2.139 -0.055 -0.065 -0.030 551.5 236.6 354.7 28.2
O 1.026 -2.507 0.498 0.073 -0.030 -0.018 -253.0 85.9 -52.9 10.0
C 0.943 -1.347 1.230 -0.017 -0.028 -0.005 208.3 -165.5 51.5 -0.4
C 0.024 -0.425 1.253 -0.019 -0.073 0.004 -176.7 280.0 25.2 8.5
C 0.222 0.901 2.122 0.014 0.019 0.032 34.5 -171.9 -246.9 5.3
C 0.251 2.078 1.184 -0.013 -0.050 -0.054 -226.5 301.1 151.6 10.1
C -0.778 3.085 1.215 0.010 0.044 -0.016 49.8 -270.7 61.1 6.2
C -0.734 4.223 0.380 0.012 0.054 -0.036 -718.2 -110.8 514.5 16.6
C 0.238 4.436 -0.353 -0.117 0.038 0.045 1012.7 45.6 -654.6 73.1
C 1.475 3.437 -0.397 0.062 -0.056 0.000 -436.5 423.4 -1.0 25.4
C 1.369 2.422 0.442 0.005 0.056 0.030 187.5 -340.7 -2.3 9.1
H -2.121 -1.413 -1.708 0.018 -0.019 0.013 107.6 42.9 -74.0 -0.1
H -1.019 -0.617 -3.057 0.047 0.044 -0.023 -4.2 -39.2 49.2 1.5
H 0.918 -1.642 -2.007 0.006 0.015 -0.026 -32.2 -33.4 60.3 1.1
H -1.113 -2.535 0.185 -0.028 -0.004 0.005 -91.0 35.3 77.1 -1.4
H 0.068 -4.798 0.191 0.022 -0.034 0.030 -20.8 116.5 -123.5 4.1
H 0.928 -4.316 -1.362 0.052 0.003 -0.032 -157.1 61.4 100.7 5.6
H 1.811 -1.316 1.892 -0.041 -0.047 0.045 -17.8 21.5 -15.7 0.5
H -0.851 -0.419 0.552 -0.022 -0.025 -0.061 93.7 3.7 88.2 3.8
H -0.563 1.029 2.788 0.061 0.058 -0.003 -173.2 8.8 102.2 5.2
H 1.081 0.797 2.769 -0.039 0.000 0.084 64.3 5.7 -24.3 2.3
H -1.660 2.897 1.853 -0.013 0.030 -0.013 51.5 21.6 -39.2 -0.2
H -1.627 4.878 0.442 -0.055 0.011 0.022 75.3 -24.9 -16.8 2.4
H 0.383 5.305 -1.049 -0.007 0.031 -0.018 -49.9 -81.8 82.9 1.8
H 2.259 3.708 -1.048 -0.015 0.042 -0.020 82.7 -9.0 -34.7 0.5
H 2.141 1.638 0.470 -0.040 -0.017 0.068 7.0 49.7 -9.2 0.9

Sum of the work: 249.5 kJ/mol. Energy above the relaxed shape: 254.4 kJ/mol

## N#CCNC(=O)Nc1ccc(Cl)cc1

22
positions, displacements, forces, work
N 2.195 0.430 -4.512 0.000 0.000 0.000 1.1 -1.2 -0.5 0.0
C 1.465 1.123 -3.945 0.000 0.000 0.000 -1.7 1.8 0.3 0.0
C 0.486 1.972 -3.243 0.000 0.000 0.000 2.0 -0.5 0.8 0.0
N -0.377 1.225 -2.357 0.000 0.000 0.000 0.1 -1.4 3.6 0.0
C 0.143 0.898 -1.108 0.000 0.000 0.000 0.6 1.3 -3.5 0.0
O 1.170 1.391 -0.691 0.000 0.000 0.000 -1.2 -3.6 2.7 0.0
N -0.646 0.012 -0.421 0.000 0.000 0.000 -10.0 -4.0 1.3 0.0
C -0.431 -0.486 0.876 0.000 0.000 0.000 -21.7 33.5 -90.6 0.0
C -1.489 -1.167 1.478 0.000 0.000 0.000 -11.0 -5.5 1.7 0.0
C -1.353 -1.714 2.745 0.000 0.000 0.000 -80.9 -39.4 18.6 0.0
C -0.146 -1.576 3.415 0.000 0.000 0.000 -420.8 -206.8 105.0 0.0
Cl 0.036 -2.251 4.999 0.000 0.000 0.000 25.5 24.8 -32.9 0.0
C 0.728 -0.922 2.721 -0.186 -0.020 -0.106 987.6 100.3 571.2 123.1
C 0.780 -0.355 1.556 0.000 0.000 0.000 -169.8 141.1 -431.3 0.0
H -0.117 2.492 -3.983 0.000 0.000 0.000 -0.4 0.6 -0.4 0.0
H 1.023 2.706 -2.649 0.000 0.000 0.000 -0.4 -0.3 -0.7 0.0
H -0.946 0.524 -2.802 0.000 0.000 0.000 0.6 0.7 0.5 0.0
H -1.552 -0.179 -0.808 0.000 0.000 0.000 -3.1 0.4 -3.6 0.0
H -2.430 -1.273 0.954 0.000 0.000 0.000 1.7 0.6 0.5 0.0
H -2.173 -2.241 3.207 0.000 0.000 0.000 -11.9 -0.9 -6.7 0.0
H 1.849 -0.804 3.359 0.000 0.000 0.000 -298.5 -32.8 -166.3 0.0
H 1.599 0.172 1.101 0.000 0.000 0.000 12.3 -8.5 30.3 0.0

Sum of the work: 123.1 kJ/mol. Energy above the relaxed shape: 135.7 kJ/mol

## C[Si](C)(C)[C@@H]1C(=O)N[C@H]1CC#N

26
positions, displacements, forces, work
C 0.110 -1.043 -2.134 -0.033 -0.029 -0.028 228.6 239.9 -66.2 6.3
Si 0.774 -0.739 -0.370 0.005 0.204 -0.021 -64.4 -389.9 11.8 40.1
C 0.879 -2.650 0.433 -0.080 0.007 0.085 -213.7 151.8 -375.3 6.9
C 2.404 0.107 -0.457 0.047 0.081 -0.206 -197.7 -185.0 795.3 94.1
C -0.556 0.092 0.598 -0.008 0.154 -0.086 183.3 -299.0 279.0 35.8
C -1.910 -0.703 0.469 0.052 -0.104 0.026 -213.1 102.1 -24.2 11.2
O -2.579 -1.744 0.561 -0.077 -0.074 0.055 251.0 234.7 -32.5 19.2
N -2.352 0.598 0.105 0.063 -0.043 0.068 -824.3 -239.4 -42.8 22.3
C -1.295 1.351 0.210 -0.186 0.065 0.058 715.4 5.4 -92.2 69.0
C -0.975 2.492 1.108 0.118 0.037 -0.021 -966.0 150.2 251.0 56.9
C 0.255 2.963 1.321 -0.023 0.047 -0.029 251.9 46.1 -29.9 1.4
N 1.319 3.338 1.467 -0.058 0.096 -0.028 218.6 78.7 37.0 3.1
H -0.877 -1.488 -2.180 -0.071 0.062 -0.019 -6.6 7.6 -17.9 -0.6
H 0.916 -1.690 -2.673 0.059 -0.153 0.071 -153.3 120.2 58.5 11.6
H 0.143 0.135 -2.582 0.145 0.153 -0.051 -29.8 -319.2 59.4 28.1
H -0.092 -3.241 0.464 -0.089 -0.070 0.118 99.4 98.9 -43.7 10.5
H 1.331 -2.833 1.308 0.007 -0.204 -0.068 158.9 3.5 341.8 11.4
H 1.564 -3.093 -0.290 -0.100 0.151 -0.048 -18.8 -36.9 -31.8 1.1
H 2.095 1.013 -0.684 -0.143 -0.029 -0.054 5.7 444.9 -180.5 2.0
H 3.049 -0.520 -0.848 -0.088 -0.059 -0.010 334.9 -196.2 -265.7 7.6
H 2.759 0.147 0.812 0.047 0.044 0.034 -98.5 8.5 -351.0 8.1
H -0.200 -0.020 1.635 0.069 0.020 -0.104 -5.4 43.5 1.6 -0.2
H -3.131 0.890 -0.485 0.073 0.026 0.064 -26.5 -57.9 48.3 0.2
H -0.849 1.373 -0.764 -0.159 -0.220 0.044 30.9 208.3 -110.5 27.8
H -1.463 2.251 2.225 0.061 0.111 0.145 118.6 24.1 -253.2 13.4
H -1.762 3.485 0.863 -0.077 0.199 0.115 221.1 -245.0 33.9 30.9

Sum of the work: 518.0 kJ/mol. Energy above the relaxed shape: 546.8 kJ/mol

## N#C[C@@H]1C(=O)NC(=O)[C@@H]1N

15
positions, displacements, forces, work
N -0.903 1.850 -2.084 0.000 0.000 0.000 -1.2 0.1 0.4 0.0
C -0.715 0.827 -1.579 0.000 0.000 0.000 3.1 -2.1 -0.4 0.0
C -0.440 -0.429 -0.886 0.000 0.000 0.000 39.6 15.7 -3.2 0.0
C -1.559 -0.669 0.143 0.000 0.000 0.000 898.0 313.7 156.3 0.0
O -2.580 -1.029 -0.061 0.090 0.032 0.017 -995.2 -352.4 -205.2 52.2
N -1.042 -0.322 1.376 0.000 0.000 0.000 61.5 25.8 52.6 0.0
C 0.305 0.011 1.364 0.000 0.000 0.000 -21.0 -5.8 1.8 0.0
O 0.932 0.446 2.290 0.000 0.000 0.000 10.3 4.6 6.0 0.0
C 0.840 -0.332 -0.031 0.000 0.000 0.000 -2.5 2.0 -6.1 0.0
N 1.858 0.527 -0.569 0.000 0.000 0.000 1.2 1.7 -1.2 0.0
H -0.419 -1.240 -1.608 0.000 0.000 0.000 -0.4 -2.4 -1.4 0.0
H -1.610 -0.294 2.209 0.000 0.000 0.000 3.8 1.1 -1.6 0.0
H 1.251 -1.340 0.061 0.000 0.000 0.000 1.0 -1.1 -0.3 0.0
H 1.520 1.477 -0.665 0.000 0.000 0.000 0.3 -2.1 0.7 0.0
H 2.650 0.551 0.058 0.000 0.000 0.000 1.6 0.9 1.6 0.0

Sum of the work: 52.2 kJ/mol. Energy above the relaxed shape: 46.2 kJ/mol